## Vibrations, calculated (isolated molecules, harmonic)

### C#Cc1ccc2ccc(SC)nc2c1, C12H9NS

Frequencies (harmonic, cm-1): 67, 82, 103, 110, 164, 166, 207, 275, 290, 357, 376, 408, 431, 447, 482, 540, 615, 627, 629, 634, 660, 676, 714, 749, 786, 790, 807, 855, 917, 952, 969, 976, 983, 991, 995, 1113, 1160, 1170, 1184, 1219, 1277, 1310, 1356, 1372, 1405, 1446, 1463, 1469, 1481, 1540, 1586, 1643, 1662, 2165, 3062, 3161, 3164, 3180, 3181, 3202, 3209, 3211, 3462
Zero-point energy: 453 kJ/mol
Entropy at 298.15 K (vibrations below 60 cm^-1 counted as 60): 459.1 J/(mol K)
Rotational constants (GHz): 1.351, 0.348, 0.278

### C#Cc1ccc2ccccc2n1, C11H7N

Frequencies (harmonic, cm-1): 85, 129, 171, 214, 356, 384, 410, 412, 482, 525, 547, 557, 627, 648, 661, 680, 691, 767, 782, 800, 845, 886, 904, 967, 976, 993, 1003, 1035, 1131, 1159, 1165, 1226, 1234, 1285, 1332, 1363, 1411, 1458, 1496, 1542, 1599, 1641, 1666, 2169, 3178, 3184, 3190, 3204, 3214, 3215, 3463
Zero-point energy: 377 kJ/mol
Entropy at 298.15 K (vibrations below 60 cm^-1 counted as 60): 387.5 J/(mol K)
Rotational constants (GHz): 2.724, 0.634, 0.514

### C=Cc1ccc2ccc(-c3ccccc3)cc2n1, C17H13N

Frequencies (harmonic, cm-1): 39, 57, 64, 80, 132, 165, 192, 252, 278, 292, 339, 394, 412, 422, 446, 488, 515, 552, 560, 575, 624, 636, 664, 691, 710, 733, 745, 772, 791, 803, 830, 859, 860, 918, 935, 936, 943, 964, 978, 990, 991, 1006, 1017, 1028, 1034, 1040, 1060, 1102, 1148, 1166, 1173, 1202, 1221, 1248, 1271, 1298, 1309, 1313, 1339, 1356, 1375, 1409, 1433, 1467, 1478, 1491, 1531, 1554, 1594, 1627, 1645, 1652, 1667, 1681, 3158, 3174, 3178, 3179, 3182, 3184, 3191, 3195, 3197, 3199, 3209, 3212, 3247
Zero-point energy: 652 kJ/mol
Entropy at 298.15 K (vibrations below 60 cm^-1 counted as 60): 494.6 J/(mol K)
Rotational constants (GHz): 1.263, 0.192, 0.170

### C=Cc1ccc2ccc(C#N)nc2c1, C12H8N2

Frequencies (harmonic, cm-1): 42, 88, 118, 122, 205, 221, 267, 346, 388, 397, 422, 440, 480, 552, 556, 567, 642, 668, 679, 722, 751, 789, 798, 819, 863, 919, 931, 966, 977, 980, 993, 1017, 1041, 1136, 1167, 1197, 1225, 1238, 1285, 1328, 1333, 1366, 1413, 1437, 1473, 1487, 1548, 1593, 1638, 1663, 1685, 2286, 3158, 3165, 3181, 3189, 3195, 3206, 3219, 3250
Zero-point energy: 436 kJ/mol
Entropy at 298.15 K (vibrations below 60 cm^-1 counted as 60): 434.6 J/(mol K)
Rotational constants (GHz): 1.981, 0.380, 0.319

### C=Cc1ccc2ccc(C(=O)OC)nc2c1, C13H11NO2

Frequencies (harmonic, cm-1): 34, 43, 76, 103, 125, 148, 167, 198, 263, 277, 299, 316, 363, 409, 411, 476, 498, 524, 566, 616, 624, 632, 722, 724, 771, 790, 804, 830, 838, 877, 919, 926, 963, 967, 981, 1003, 1016, 1018, 1040, 1127, 1164, 1170, 1185, 1198, 1226, 1234, 1276, 1319, 1332, 1363, 1375, 1413, 1441, 1475, 1477, 1494, 1497, 1506, 1551, 1601, 1641, 1663, 1685, 1771, 3066, 3147, 3156, 3164, 3179, 3183, 3185, 3193, 3205, 3229, 3248
Zero-point energy: 553 kJ/mol
Entropy at 298.15 K (vibrations below 60 cm^-1 counted as 60): 490.3 J/(mol K)
Rotational constants (GHz): 1.323, 0.265, 0.221

### C=Cc1ccc2ccc(C(C)(C)C)cc2n1, C15H17N

Frequencies (harmonic, cm-1): 37, 54, 79, 132, 133, 188, 226, 235, 261, 272, 281, 332, 335, 342, 369, 391, 428, 435, 473, 490, 513, 553, 560, 634, 657, 677, 729, 734, 795, 803, 828, 845, 858, 919, 933, 946, 956, 961, 962, 969, 979, 991, 1028, 1034, 1049, 1053, 1113, 1151, 1170, 1220, 1245, 1252, 1257, 1281, 1308, 1309, 1340, 1372, 1400, 1402, 1414, 1431, 1435, 1470, 1484, 1487, 1491, 1496, 1510, 1513, 1526, 1549, 1598, 1644, 1668, 1681, 3029, 3030, 3034, 3104, 3105, 3111, 3112, 3116, 3117, 3158, 3172, 3178, 3184, 3193, 3211, 3216, 3248
Zero-point energy: 736 kJ/mol
Entropy at 298.15 K (vibrations below 60 cm^-1 counted as 60): 498.2 J/(mol K)
Rotational constants (GHz): 1.346, 0.271, 0.238